Heats of reaction (computed, gas phase, 298.15 K, ±0.019 to 0.05 eV)

reaction: type; heat of reaction (eV); ΔG (eV); log10 K
- CCC(C)(C)C(C)(C)C + chlorine, ClCl ⇌ CCC(C)(CCl)C(C)(C)C + hydrogen chloride, Cl: chlorination of a saturated carbon; -1.188; -1.158; 19.6
- CCC(C)(C)C(C)(C)C + methane, C ⇌ isobutane, CC(C)C + CCC(C)(C)C: exchange of groups with methane; -0.073; -0.209; 3.5
- Oc1cncc(-c2ccccc2)c1 + nitric acid, O[N+](=O)[O-] ⇌ O=[N+]([O-])c1ncc(-c2ccccc2)cc1O + water, O: nitration of the aromatic ring with nitric acid; -1.440; -1.354; 22.9
- Oc1cncc(-c2ccccc2)c1 + chlorine, ClCl ⇌ Oc1cncc(-c2ccc(Cl)cc2)c1 + hydrogen chloride, Cl: chlorination of the aromatic ring; -1.269; -1.248; 21.1
- Nc1csc(NS(=O)(=O)c2cccc([N+](=O)[O-])c2)c1 + chlorine, ClCl ⇌ Nc1csc(NS(=O)(=O)c2ccc(Cl)c([N+](=O)[O-])c2)c1 + hydrogen chloride, Cl: chlorination of the aromatic ring; -0.952; -0.926; 15.7
- Nc1csc(NS(=O)(=O)c2cccc([N+](=O)[O-])c2)c1 + 3 hydrogen, [H][H] ⇌ Nc1cccc(S(=O)(=O)Nc2cc(N)cs2)c1 + 2 water, O: reduction of the nitro group with hydrogen; -4.829; -4.702; 79.5
- CC(=O)C=CF + water, O ⇌ CC(=O)C(O)CF: addition of water to the C=C bond; -0.433; 0.066; -1.1
- CC(=O)C=CF + hydrogen, [H][H] ⇌ CC(O)C=CF: hydrogenation of the C=O bond; -0.538; -0.149; 2.5
- CSc1ccc(C(C)C)nc1 + chlorine, ClCl ⇌ CSc1ccc(C(C)CCl)nc1 + hydrogen chloride, Cl: chlorination of a saturated carbon; -1.275; -1.241; 21.0
- CSc1ccc(C(C)C)nc1 + hydrogen peroxide, OO ⇌ CC(C)c1ccc(S(C)=O)cn1 + water, O: oxidation of the sulfur atom with hydrogen peroxide; -2.212; -2.135; 36.1
- CS(=O)C1COC(=O)C1[Si](C)(C)C + chlorine, ClCl ⇌ CS(=O)C1(Cl)COC(=O)C1[Si](C)(C)C + hydrogen chloride, Cl: chlorination of a saturated carbon; -1.202; -1.165; 19.7
- CS(=O)C1COC(=O)C1[Si](C)(C)C + chlorine, ClCl ⇌ C[Si](C)(C)C1C(=O)OCC1S(=O)CCl + hydrogen chloride, Cl: chlorination of a saturated carbon; -1.032; -1.004; 17.0